## Bond lengths and angles of CS(=O)(=O)c1ncccc1C#N, computed (isolated molecules, atoms numbered as in the SMILES, hydrogens last)

bond	length (Å)
C1-S2	1.760
S2=O3	1.431
S2=O4	1.431
S2-C5	1.793
C5:N6	1.323
N6:C7	1.338
C7:C8	1.387
C8:C9	1.387
C9:C10	1.393
C10-C11	1.433
C11#N12	1.157
C10:C5	1.401

angle	value (degrees)
C1-S2-O3	108.9
C1-S2-O4	108.8
C1-S2-C5	103.7
O3-S2-O4	120.4
O3-S2-C5	106.8
O4-S2-C5	106.9
S2-C5-N6	116.6
S2-C5-C10	119.4
N6-C5-C10	124.0
C5-N6-C7	117.7
N6-C7-C8	123.1
C7-C8-C9	118.7
C8-C9-C10	119.0
C9-C10-C11	119.4